## Geometry and vibrations, calculated (isolated molecules, Å, at the energy minimum)

### C=CO[C@@H](C#N)/C=C/C(=C)C, C9H11NO

22
C=CO[C@@H](C#N)/C=C/C(=C)C C9H11NO
C -0.054 -0.441 0.017
H -2.128 -0.398 -4.069
H 1.110 1.259 0.580
H -0.003 1.059 -1.439
O 0.153 0.414 2.202
C 0.703 1.258 3.120
C 1.844 1.938 3.026
C 0.845 0.274 0.975
H -0.408 -1.412 0.337
H 0.064 1.316 3.988
C -0.390 0.082 -1.167
H 2.123 2.573 3.851
C -1.821 -1.916 -1.832
H -2.446 -2.271 -2.647
H -2.425 -1.875 -0.925
C -1.248 -0.568 -2.154
H -1.028 -2.645 -1.662
H 2.519 1.877 2.188
N 3.068 -1.110 1.288
H -1.076 1.025 -3.531
C 2.097 -0.494 1.169
C -1.499 0.053 -3.315

Vibrational wavenumbers, cm⁻¹: 38, 64, 79, 114, 148, 173, 202, 215, 230, 283, 324, 372, 441, 479, 512, 551, 601, 668, 708, 713, 844, 849, 855, 922, 937, 975, 987, 991, 1003, 1031, 1051, 1070, 1162, 1224, 1259, 1324, 1341, 1345, 1358, 1370, 1418, 1450, 1454, 1491, 1506, 1666, 1682, 1708, 2287, 3037, 3042, 3100, 3136, 3146, 3149, 3181, 3192, 3220, 3240, 3274
Zero-point energy: 4.847 eV
Entropy at 298.15 K (vibrations below 60 cm^-1 counted as 60): 453.8 J/(mol K)
Rotational constants (GHz): 2.154, 0.496, 0.459

### C=CO[C@@H](C#N)/C=C\C(=C)C, C9H11NO

22
C=CO[C@@H](C#N)/C=C\C(=C)C C9H11NO
H -0.530 0.238 0.532
H 2.596 1.432 0.841
H 2.691 2.393 -1.334
C -2.723 0.338 1.989
C -0.054 -1.224 -0.956
C 2.063 0.581 0.441
C 1.755 0.517 -0.860
H 1.278 2.009 -2.329
H 2.796 1.176 -2.612
H -0.493 -2.067 -1.472
H -1.724 0.423 2.387
H -3.529 0.768 2.561
H 1.835 -0.229 1.120
O -2.173 -0.892 -0.021
H -4.040 -0.384 0.499
C -0.793 -0.791 0.273
C 1.041 -0.630 -1.442
C 2.154 1.590 -1.833
C -3.026 -0.288 0.855
H 1.430 -1.002 -2.384
C -0.438 -1.647 1.427
N -0.116 -2.310 2.318

Vibrational wavenumbers, cm⁻¹: 46, 61, 81, 120, 132, 160, 182, 217, 265, 296, 326, 387, 413, 497, 547, 584, 630, 666, 708, 714, 796, 847, 850, 939, 950, 964, 983, 987, 997, 1030, 1046, 1071, 1124, 1226, 1250, 1279, 1312, 1354, 1361, 1415, 1441, 1451, 1455, 1489, 1503, 1682, 1684, 1699, 2284, 3034, 3050, 3097, 3134, 3145, 3148, 3181, 3192, 3221, 3237, 3274
Zero-point energy: 4.849 eV
Entropy at 298.15 K (vibrations below 60 cm^-1 counted as 60): 452.5 J/(mol K)
Rotational constants (GHz): 1.712, 0.651, 0.602

### C=CC/C=C\C[N+](=O)[O-], C6H9NO2

18
C=CC/C=C\C[N+](=O)[O-] C6H9NO2
H 0.172 2.003 -0.875
C 0.730 1.360 -1.546
O 0.033 0.531 -3.612
C 1.471 0.275 -0.829
O -1.371 0.448 -1.959
C -1.067 -0.932 1.234
C 1.129 -0.219 0.364
H 2.323 -0.140 -1.349
H -1.542 -1.158 0.286
H -2.123 -2.413 2.297
H 0.290 0.370 2.227
N -0.293 0.737 -2.455
H -0.923 -1.408 3.281
H 1.738 -1.022 0.764
C -0.048 0.172 1.208
C -1.387 -1.622 2.327
H 1.382 1.939 -2.190
H -0.515 1.080 0.827

Vibrational wavenumbers, cm⁻¹: 31, 46, 59, 90, 163, 238, 290, 420, 471, 483, 550, 641, 649, 725, 810, 897, 934, 938, 948, 974, 1010, 1011, 1028, 1088, 1157, 1224, 1254, 1290, 1308, 1323, 1342, 1399, 1438, 1456, 1478, 1496, 1613, 1688, 1707, 3045, 3097, 3118, 3143, 3156, 3167, 3182, 3194, 3238
Zero-point energy: 3.968 eV
Entropy at 298.15 K (vibrations below 60 cm^-1 counted as 60): 410.2 J/(mol K)
Rotational constants (GHz): 3.154, 0.890, 0.755

### CSC[C@@](O)(Cl)C#N, C4H6ClNOS

14
CSC[C@@](O)(Cl)C#N C4H6ClNOS
C 1.739 0.988 1.180
N -3.394 -0.915 -1.163
C -2.298 -0.938 -0.798
H 1.119 1.833 1.468
H -0.557 0.724 -1.724
O -0.202 -1.883 -0.962
H 2.786 1.273 1.258
H 0.738 -1.653 -0.876
H -0.791 1.278 -0.058
Cl -0.929 -1.094 1.451
H 1.539 0.139 1.823
C -0.897 -0.870 -0.357
C -0.323 0.518 -0.679
S 1.470 0.598 -0.562

Vibrational wavenumbers, cm⁻¹: 52, 97, 129, 162, 190, 238, 245, 358, 376, 434, 486, 539, 589, 637, 718, 793, 846, 921, 984, 1022, 1040, 1187, 1247, 1291, 1365, 1420, 1450, 1473, 1492, 2299, 3059, 3070, 3139, 3150, 3175, 3637
Zero-point energy: 2.685 eV
Entropy at 298.15 K (vibrations below 60 cm^-1 counted as 60): 402.3 J/(mol K)
Rotational constants (GHz): 2.291, 0.991, 0.838

### NC(=O)c1ccnc(C(=O)O)n1, C6H5N3O3

17
NC(=O)c1ccnc(C(=O)O)n1 C6H5N3O3
N 0.489 -0.841 2.778
C 0.571 0.720 -0.905
H 0.860 1.722 -2.917
C -1.518 -0.807 -0.289
C -0.557 -1.161 1.998
C 1.751 1.595 -1.282
O 2.652 1.838 -0.535
N 0.555 0.207 0.318
H -2.352 -1.430 -0.008
H 0.528 -1.204 3.711
H -2.143 -0.359 -2.306
O 1.682 2.065 -2.530
N -0.350 0.549 -1.853
O -1.494 -1.866 2.322
H 1.218 -0.252 2.414
C -1.396 -0.220 -1.537
C -0.496 -0.556 0.617

Vibrational wavenumbers, cm⁻¹: 64, 68, 137, 147, 170, 262, 342, 358, 397, 424, 476, 483, 571, 618, 639, 685, 702, 718, 744, 806, 838, 887, 903, 1017, 1020, 1101, 1107, 1176, 1208, 1244, 1296, 1374, 1401, 1458, 1484, 1600, 1610, 1636, 1775, 1856, 3198, 3238, 3587, 3655, 3735
Zero-point energy: 3.237 eV
Entropy at 298.15 K (vibrations below 60 cm^-1 counted as 60): 416.1 J/(mol K)
Rotational constants (GHz): 1.924, 0.631, 0.475

### C=CCN(C)C(=O)C[SiH3], C6H13NOSi

22
C=CCN(C)C(=O)C[SiH3] C6H13NOSi
H 2.087 -0.084 -1.668
C 1.457 -0.296 -0.801
H -0.284 -1.383 0.958
H 0.680 1.788 -2.530
H -2.978 -0.327 2.001
H -2.822 -2.691 1.670
C 1.859 0.721 1.461
H 1.196 -1.352 -0.870
C 0.435 1.845 -1.469
Si -2.771 -1.376 0.990
C 2.250 -0.057 0.456
N 0.265 0.513 -0.918
H 2.474 0.845 2.341
H -0.494 2.390 -1.343
H -0.936 -2.007 -0.544
H 1.240 2.363 -0.949
C -1.066 -1.228 0.212
O -1.929 0.872 -0.484
H 0.918 1.254 1.428
H -3.833 -1.348 -0.028
C -0.947 0.139 -0.425
H 3.198 -0.579 0.512

Vibrational wavenumbers, cm⁻¹: 39, 55, 103, 110, 131, 161, 164, 228, 288, 313, 379, 456, 483, 523, 563, 586, 604, 695, 770, 837, 866, 917, 944, 948, 960, 975, 980, 1004, 1022, 1075, 1125, 1152, 1166, 1214, 1282, 1309, 1323, 1397, 1427, 1438, 1448, 1468, 1498, 1513, 1534, 1692, 1700, 2226, 2275, 2283, 3034, 3039, 3040, 3090, 3092, 3095, 3146, 3161, 3175, 3243
Zero-point energy: 4.883 eV
Entropy at 298.15 K (vibrations below 60 cm^-1 counted as 60): 442.5 J/(mol K)
Rotational constants (GHz): 2.095, 0.855, 0.712